**Conformers, calculated (isolated molecules, atoms numbered as in the SMILES, hydrogens last, machine-learned potential, ±0.1 kcal/mol)**

**CCO[C@H]1CC[C@@H](C(=O)O)[C@@H](C#N)C1**

conformer: shape | ΔE (kcal/mol)
1: C1-C2-O3-C4 174°; C2-O3-C4-C5 75°; C6-C7-C8-O9 109°; C7-C8-O10-H26 180°; O3 on C4 equatorial; C8 on C7 axial; C12 on C11 equatorial | 0.00
2: C1-C2-O3-C4 -172°; C2-O3-C4-C5 167°; C6-C7-C8-O9 -52°; C7-C8-O10-H26 177°; O3 on C4 equatorial; C8 on C7 axial; C12 on C11 equatorial | 0.98
3: C1-C2-O3-C4 -85°; C2-O3-C4-C5 155°; C6-C7-C8-O9 110°; C7-C8-O10-H26 180°; O3 on C4 equatorial; C8 on C7 axial; C12 on C11 equatorial | 1.02
4: C1-C2-O3-C4 171°; C2-O3-C4-C5 72°; C6-C7-C8-O9 -46°; C7-C8-O10-H26 177°; O3 on C4 equatorial; C8 on C7 axial; C12 on C11 equatorial | 1.05
5: C1-C2-O3-C4 -171°; C2-O3-C4-C5 -54°; C6-C7-C8-O9 -58°; C7-C8-O10-H26 177°; O3 on C4 equatorial; C8 on C7 axial; C12 on C11 equatorial | 3.03

**CCO[C@H]1CC[C@H](C(=O)O)C1**

1: C1-C2-O3-C4 -177°; C2-O3-C4-C5 169°; C6-C7-C8-O9 -90°; C7-C8-O10-H23 -176° | 0.00
2: C1-C2-O3-C4 172°; C2-O3-C4-C5 74°; C6-C7-C8-O9 -17°; C7-C8-O10-H23 177° | 0.17
3: C1-C2-O3-C4 -178°; C2-O3-C4-C5 170°; C6-C7-C8-O9 -19°; C7-C8-O10-H23 177° | 0.20
4: C1-C2-O3-C4 -173°; C2-O3-C4-C5 173°; C6-C7-C8-O9 -101°; C7-C8-O10-H23 -177° | 0.92
5: C1-C2-O3-C4 176°; C2-O3-C4-C5 72°; C6-C7-C8-O9 -20°; C7-C8-O10-H23 177° | 1.25